Calculated geometry (isolated molecules, Å, at the energy minimum)

**C=CC/C(=C\P(C)C)C1CC1, C10H17P**

28
C10H17P
C -0.277 -1.666 1.925
C 0.986 -1.330 1.669
C 1.477 -0.586 0.456
C 0.409 -0.262 -0.555
C -0.322 0.865 -0.478
P -0.140 2.137 0.800
C -0.588 3.606 -0.210
C -1.743 1.911 1.676
C 0.140 -1.241 -1.635
C 1.271 -1.900 -2.394
C 0.434 -2.711 -1.456
H -1.077 -1.420 1.240
H -0.535 -2.199 2.829
H 1.756 -1.597 2.385
H 1.946 0.340 0.795
H 2.272 -1.177 -0.009
H -1.096 1.022 -1.229
H -1.513 3.447 -0.767
H 0.215 3.826 -0.912
H -0.714 4.469 0.444
H -1.895 2.742 2.364
H -2.583 1.866 0.981
H -1.706 0.989 2.255
H -0.732 -1.007 -2.231
H 1.131 -2.034 -3.455
H 2.282 -1.663 -2.097
H 0.875 -3.014 -0.519
H -0.273 -3.411 -1.874

Rotational constants (GHz): 1.451, 0.591, 0.487

**C[S@@](=O)/C=C/c1cccc(-c2ccncc2)c1, C14H13NOS**

30
C14H13NOS
C -2.569 3.674 -2.539
S -2.302 2.154 -3.465
O -1.296 2.458 -4.507
C -1.468 1.290 -2.159
C -0.205 0.904 -2.353
C 0.636 0.149 -1.421
C 1.953 -0.132 -1.792
C 2.796 -0.830 -0.934
C 2.335 -1.252 0.304
C 1.018 -0.986 0.695
C 0.519 -1.431 2.013
C -0.783 -1.902 2.178
C -1.207 -2.300 3.439
N -0.438 -2.264 4.530
C 0.809 -1.816 4.366
C 1.328 -1.395 3.148
C 0.183 -0.289 -0.174
H -3.192 3.464 -1.672
H -3.077 4.365 -3.207
H -1.599 4.066 -2.243
H -2.066 1.069 -1.284
H 0.245 1.190 -3.299
H 2.313 0.200 -2.756
H 3.810 -1.048 -1.235
H 2.987 -1.808 0.964
H -1.453 -1.982 1.334
H -2.213 -2.674 3.580
H 1.424 -1.786 5.256
H 2.341 -1.023 3.093
H -0.828 -0.065 0.141

Rotational constants (GHz): 0.824, 0.176, 0.151

**O=C1NC(=O)[C@@H]([N+](=O)[O-])N1, C3H3N3O4**

13
C3H3N3O4
O 1.332 -1.987 1.443
C 0.612 -1.158 0.968
N 0.210 0.041 1.566
C -0.584 0.808 0.756
O -1.107 1.859 0.994
C -0.641 0.033 -0.578
N 0.169 0.853 -1.585
O 1.368 0.651 -1.630
O -0.465 1.658 -2.237
N -0.034 -1.198 -0.255
H 0.476 0.293 2.502
H -1.641 -0.014 -0.995
H 0.305 -1.839 -0.950

Rotational constants (GHz): 2.297, 1.225, 0.919